# Conformers of CN(C)[C@H]1CC[C@@H](c2ccc(F)cc2)C1=O, computed (gas phase, atoms numbered as in the SMILES, hydrogens last, from a machine-learned potential, ±0.1 kcal/mol)

conformer	shape	ΔE (kcal/mol)
1	C1-N2-C4-C5 57°; C6-C7-C8-C9 -122°	0.00
2	C1-N2-C4-C5 158°; C6-C7-C8-C9 0°	0.72
3	C1-N2-C4-C5 51°; C6-C7-C8-C9 -86°	1.34
4	C1-N2-C4-C5 57°; C6-C7-C8-C9 3°	1.43
5	C1-N2-C4-C5 -62°; C6-C7-C8-C9 -177°	1.95